Relaxed molecules: calculated positions (Å); atoms in the order of the SMILES, hydrogens last

# O=C(O)CC=C=CC1CC1

20
O=C(O)CC=C=CC1CC1
O 0.959 -2.291 -2.005
C 1.897 -1.583 -1.749
O 2.867 -1.304 -2.646
C 2.170 -0.914 -0.428
C 1.019 -1.051 0.524
C 0.423 -0.024 1.073
C -0.200 1.002 1.597
C -1.393 1.648 0.991
C -2.744 0.987 1.144
C -2.066 1.027 -0.196
H 2.630 -1.776 -3.454
H 2.410 0.132 -0.610
H 3.073 -1.378 -0.023
H 0.672 -2.054 0.744
H 0.149 1.394 2.546
H -1.393 2.728 1.040
H -2.760 0.041 1.664
H -3.603 1.620 1.304
H -1.646 0.107 -0.573
H -2.469 1.690 -0.945

Bonds of each atom but hydrogen, with their lengths:
O1: C2 1.203
C2: O1 1.203, O3 1.350, C4 1.506
O3: C2 1.350, H11 0.965
C4: C2 1.506, C5 1.500, H12 1.089, H13 1.093
C5: C4 1.500, C6 1.308, H14 1.084
C6: C5 1.308, C7 1.310
C7: C6 1.310, C8 1.486, H15 1.084
C8: C7 1.486, C9 1.512, C10 1.499, H16 1.081
C9: C8 1.512, C10 1.502, H17 1.080, H18 1.079
C10: C8 1.499, C9 1.502, H19 1.079, H20 1.078

Double bonds: O1=C2, C5=C6, C6=C7

# COc1ccc(/C(=C/C2CC2)C2CC2)cc1

34
COc1ccc(/C(=C/C2CC2)C2CC2)cc1
C 2.909 2.583 -4.042
O 2.388 1.275 -3.916
C 1.717 0.989 -2.768
C 1.216 -0.311 -2.665
C 0.519 -0.699 -1.537
C 0.301 0.185 -0.470
C -0.406 -0.235 0.761
C -0.324 -1.503 1.202
C -0.946 -2.046 2.419
C -1.362 -3.500 2.423
C -0.170 -3.069 3.218
C -1.152 0.811 1.529
C -2.634 0.672 1.754
C -2.113 1.718 0.813
C 0.786 1.483 -0.606
C 1.495 1.892 -1.735
H 3.625 2.802 -3.248
H 2.112 3.330 -4.025
H 3.413 2.614 -5.002
H 1.372 -0.992 -3.489
H 0.117 -1.702 -1.489
H 0.281 -2.209 0.639
H -1.562 -1.368 2.988
H -2.263 -3.761 2.955
H -1.188 -4.060 1.516
H -0.258 -3.034 4.292
H 0.809 -3.338 2.847
H -0.601 1.264 2.344
H -3.116 -0.193 1.321
H -3.036 0.994 2.703
H -2.163 2.752 1.119
H -2.244 1.548 -0.245
H 0.617 2.199 0.188
H 1.860 2.906 -1.791

Bonds of each atom but hydrogen, with their lengths:
C1: O2 1.414, H17 1.091, H18 1.092, H19 1.085
O2: C1 1.414, C3 1.360
C3: O2 1.360, C4 1.397, C16 1.390
C4: C3 1.397, C5 1.382, H20 1.080
C5: C4 1.382, C6 1.403, H21 1.082
C6: C5 1.403, C7 1.480, C15 1.392
C7: C6 1.480, C8 1.345, C12 1.497
C8: C7 1.345, C9 1.471, H22 1.087
C9: C8 1.471, C10 1.512, C11 1.512, H23 1.078
C10: C9 1.512, C11 1.496, H24 1.078, H25 1.080
C11: C9 1.512, C10 1.496, H26 1.078, H27 1.081
C12: C7 1.497, C13 1.505, C14 1.503, H28 1.083
C13: C12 1.505, C14 1.500, H29 1.081, H30 1.080
C14: C12 1.503, C13 1.500, H31 1.079, H32 1.080
C15: C6 1.392, C16 1.394, H33 1.082
C16: C3 1.390, C15 1.394, H34 1.079

Double bond: C7=C8
Aromatic bonds: C3:C4, C3:C16, C4:C5, C5:C6, C6:C15, C15:C16

C7=C8 E: C6 and C9 on opposite sides